Tautomers, calculated (isolated molecules, 298.15 K, from a machine-learned potential, ±0.7 kcal/mol)

{"tautomer_a": "CN(Cc1ccccc1)C(=O)CC=O", "tautomer_b": "CN(Cc1ccccc1)C(=O)C=CO", "delta_h_a_to_b_kcal_per_mol": -3.7, "delta_g_a_to_b_kcal_per_mol": -2.8}
{"tautomer_a": "CN(Cc1ccccc1)C(=O)CC=O", "tautomer_b": "CN(Cc1ccccc1)C(O)=CC=O", "delta_h_a_to_b_kcal_per_mol": 0.3, "delta_g_a_to_b_kcal_per_mol": 1.7}
{"tautomer_a": "NC(=O)C1C=CCCC1Cc1ccccc1", "tautomer_b": "N=C(O)C1C=CCCC1Cc1ccccc1", "delta_h_a_to_b_kcal_per_mol": 12.2, "delta_g_a_to_b_kcal_per_mol": 12.4}
{"tautomer_a": "NC(=O)C1C=CCCC1Cc1ccccc1", "tautomer_b": "NC(O)=C1C=CCCC1Cc1ccccc1", "delta_h_a_to_b_kcal_per_mol": 17.1, "delta_g_a_to_b_kcal_per_mol": 17.4}